**Bonds broken and formed, calculated (gas phase, 298.15 K, bond dissociation enthalpies in kJ/mol, ±2 kJ/mol)**

COc1csc(N)n1 + bromine, BrBr → NBr + COc1csc(Br)n1
Broken: N-C in COc1csc(N)n1 443, Br-Br in bromine, BrBr 192
Formed: N-Br in NBr 218, C-Br in COc1csc(Br)n1 330
ΔH = 635 - 548 = 87 kJ/mol